**Reaction enthalpies from bond strengths, computed (gas phase, 298.15 K, bond dissociation enthalpies in kJ/mol, ±2 kJ/mol)**

ClC=CCc1ccccc1 + Cl -> Clc1ccccc1 + CC=CCl; broken C-C in ClC=CCc1ccccc1 363.8, Cl-H in Cl 431.1; formed C-Cl in Clc1ccccc1 405.4, C-H in CC=CCl 361.4; ΔH 794.9 - 766.8 = 28.1 kJ/mol

ClCC=COc1ccccc1 + OO -> Oc1ccccc1 + OOC=CCCl; broken C-O in ClCC=COc1ccccc1 326.1, O-O in OO 209.5; formed C-O in Oc1ccccc1 465.9, O-O in OOC=CCCl 84.0; ΔH 535.6 - 549.9 = -14.3 kJ/mol

ClCC=Cc1ccccc1 + CCl -> C + ClC(Cl)C=Cc1ccccc1; broken H-C in ClCC=Cc1ccccc1 334.3, C-Cl in CCl 349.7; formed H-C in C 438.0, C-Cl in ClC(Cl)C=Cc1ccccc1 257.4; ΔH 684.0 - 695.4 = -11.4 kJ/mol

FC(F)(F)C=CCc1ccccc1 + N -> NC=CCc1ccccc1 + FC(F)F; broken C-C in FC(F)(F)C=CCc1ccccc1 464.0, N-H in N 448.6; formed C-N in NC=CCc1ccccc1 428.6, C-H in FC(F)F 446.1; ΔH 912.6 - 874.7 = 37.9 kJ/mol